## Geometry (computed, gas phase, Å, at the energy minimum)

12
C3H3N3O2S
H -3.363 0.026 -0.975
N 2.984 0.062 0.849
O -1.465 1.450 -0.068
H -2.381 -1.406 -1.046
C 1.941 -0.681 0.390
N -2.510 -0.454 -0.766
O -0.366 -0.530 -0.213
H 2.068 -1.729 0.182
C -1.468 0.277 -0.333
N 2.688 1.301 1.053
C 0.786 0.035 0.236
S 1.086 1.649 0.691
SMILES: NC(=O)Oc1cnns1